Conformers (calculated, gas phase, atoms numbered as in the SMILES, hydrogens last, ±0.4 kJ/mol):

CCc1[nH]nnc1S(N)(=O)=O

conformer	shape	relative energy (kJ/mol)
1	C1-C2-C3-N4 105°; N6-C7-S8-N9 35°; C7-S8-N9-H18 65°	0.0
2	C1-C2-C3-N4 30°; N6-C7-S8-N9 11°; C7-S8-N9-H18 65°	4.4
3	C1-C2-C3-N4 99°; N6-C7-S8-N9 58°; C7-S8-N9-H18 -111°	6.9
4	C1-C2-C3-N4 -94°; N6-C7-S8-N9 59°; C7-S8-N9-H18 118°	7.5

CC(C)(C)CNC(=O)Cc1ccc(F)cc1

conformer	shape	relative energy (kJ/mol)
1	C1-C2-C5-N6 60°; C2-C5-N6-C7 102°; C5-N6-C7-O8 3°; N6-C7-C9-C10 14°; C7-C9-C10-C11 83°	0.0
2	C1-C2-C5-N6 -61°; C2-C5-N6-C7 100°; C5-N6-C7-O8 7°; N6-C7-C9-C10 60°; C7-C9-C10-C11 71°	2.2
3	C1-C2-C5-N6 -62°; C2-C5-N6-C7 -98°; C5-N6-C7-O8 -8°; N6-C7-C9-C10 -88°; C7-C9-C10-C11 -63°	2.2

C=C[C@@H]1N[C@H]2CC[C@@H](C#N)C[C@@]2(OC(F)(F)F)CN1C=C

conformer	shape	relative energy (kJ/mol)
1	C1-C2-C3-N4 141°; C11-C12-O13-C14 81°; C12-O13-C14-F15 76°; C18-N19-C20-C21 -153°; N4 on C5 axial; C9 on C8 equatorial; O13 on C12 axial; C18 on C12 equatorial	0.0
2	C1-C2-C3-N4 -115°; C11-C12-O13-C14 51°; C12-O13-C14-F15 165°; C18-N19-C20-C21 6°; N4 on C5 axial; C9 on C8 equatorial; O13 on C12 axial; C18 on C12 equatorial	3.2
3	C1-C2-C3-N4 -16°; C11-C12-O13-C14 -166°; C12-O13-C14-F15 -44°; C18-N19-C20-C21 -151°; N4 on C5 axial; C9 on C8 equatorial; O13 on C12 axial; C18 on C12 equatorial	12.1
4	C1-C2-C3-N4 128°; C11-C12-O13-C14 51°; C12-O13-C14-F15 41°; C18-N19-C20-C21 177°	18.1
5	C1-C2-C3-N4 127°; C11-C12-O13-C14 163°; C12-O13-C14-F15 163°; C18-N19-C20-C21 177°	21.0

C=C[C@@H]1N[C@H]2CC[C@@H](C#N)C[C@]2(OC(F)(F)F)CN1C=C

conformer	shape	relative energy (kJ/mol)
1	C1-C2-C3-N4 138°; C11-C12-O13-C14 -80°; C12-O13-C14-F15 165°; C18-N19-C20-C21 4°; N4 on C5 equatorial; C9 on C8 axial; O13 on C12 axial; C18 on C12 equatorial	0.0
2	C1-C2-C3-N4 -114°; C11-C12-O13-C14 -78°; C12-O13-C14-F15 -75°; C18-N19-C20-C21 -155°; N4 on C5 equatorial; C9 on C8 axial; O13 on C12 axial; C18 on C12 equatorial	11.8
3	C1-C2-C3-N4 137°; C11-C12-O13-C14 -129°; C12-O13-C14-F15 165°; C18-N19-C20-C21 4°; N4 on C5 equatorial; C9 on C8 axial; O13 on C12 axial; C18 on C12 equatorial	15.4
4	C1-C2-C3-N4 -20°; C11-C12-O13-C14 -133°; C12-O13-C14-F15 47°; C18-N19-C20-C21 -154°; N4 on C5 equatorial; C9 on C8 axial; O13 on C12 axial; C18 on C12 equatorial	16.9
5	C1-C2-C3-N4 135°; C11-C12-O13-C14 -81°; C12-O13-C14-F15 167°; C18-N19-C20-C21 -156°; N4 on C5 equatorial; C9 on C8 axial; O13 on C12 axial; C18 on C12 equatorial	23.7